**Enthalpies of homolysis (calculated, gas phase, 298.15 K, from a machine-learned potential, ±1.9 kJ/mol)**

NCC1=CCCC1

{"bond": "C-H", "radicals_formed": "NCC1=[C]CCC1 + [H] (hydrogen atom)", "enthalpy_of_homolysis_kj_per_mol": 476}
{"bond": "N-H", "radicals_formed": "[NH]CC1=CCCC1 + [H] (hydrogen atom)", "enthalpy_of_homolysis_kj_per_mol": 420}
{"bond": "C-C", "radicals_formed": "[CH2]N + [C]1=CCCC1", "enthalpy_of_homolysis_kj_per_mol": 409}
{"bond": "C-H", "radicals_formed": "NCC1=CC[CH]C1 + [H] (hydrogen atom)", "enthalpy_of_homolysis_kj_per_mol": 406}
{"bond": "C-H", "radicals_formed": "NCC1=CCC[CH]1 + [H] (hydrogen atom)", "enthalpy_of_homolysis_kj_per_mol": 359}
{"bond": "C-H", "radicals_formed": "NCC1=C[CH]CC1 + [H] (hydrogen atom)", "enthalpy_of_homolysis_kj_per_mol": 354}
{"bond": "C-H", "radicals_formed": "N[CH]C1=CCCC1 + [H] (hydrogen atom)", "enthalpy_of_homolysis_kj_per_mol": 330}
{"bond": "C-N", "radicals_formed": "[NH2] (amino radical) + [CH2]C1=CCCC1", "enthalpy_of_homolysis_kj_per_mol": 297}

NCC1C=CCC1

{"bond": "C-H", "radicals_formed": "NCC1[C]=CCC1 + [H] (hydrogen atom)", "enthalpy_of_homolysis_kj_per_mol": 475}
{"bond": "C-H", "radicals_formed": "NCC1C=[C]CC1 + [H] (hydrogen atom)", "enthalpy_of_homolysis_kj_per_mol": 474}
{"bond": "N-H", "radicals_formed": "[NH]CC1C=CCC1 + [H] (hydrogen atom)", "enthalpy_of_homolysis_kj_per_mol": 418}
{"bond": "C-H", "radicals_formed": "NCC1[CH]CC=C1 + [H] (hydrogen atom)", "enthalpy_of_homolysis_kj_per_mol": 408}
{"bond": "C-H", "radicals_formed": "N[CH]C1C=CCC1 + [H] (hydrogen atom)", "enthalpy_of_homolysis_kj_per_mol": 384}
{"bond": "C-N", "radicals_formed": "[NH2] (amino radical) + [CH2]C1C=CCC1", "enthalpy_of_homolysis_kj_per_mol": 361}
{"bond": "C-H", "radicals_formed": "NCC1C=C[CH]C1 + [H] (hydrogen atom)", "enthalpy_of_homolysis_kj_per_mol": 353}
{"bond": "C-H", "radicals_formed": "NC[C]1C=CCC1 + [H] (hydrogen atom)", "enthalpy_of_homolysis_kj_per_mol": 350}
{"bond": "C-C", "radicals_formed": "[CH2]N + [CH]1C=CCC1", "enthalpy_of_homolysis_kj_per_mol": 280}

O=C(O)C1C=CCC1

{"bond": "C-H", "radicals_formed": "O=C(O)C1[C]=CCC1 + [H] (hydrogen atom)", "enthalpy_of_homolysis_kj_per_mol": 482}
{"bond": "C-H", "radicals_formed": "O=C(O)C1C=[C]CC1 + [H] (hydrogen atom)", "enthalpy_of_homolysis_kj_per_mol": 476}
{"bond": "O-H", "radicals_formed": "[O]C(=O)C1C=CCC1 + [H] (hydrogen atom)", "enthalpy_of_homolysis_kj_per_mol": 459}
{"bond": "C-O", "radicals_formed": "O=[C]C1C=CCC1 + [OH] (hydroxyl radical)", "enthalpy_of_homolysis_kj_per_mol": 457}
{"bond": "C-H", "radicals_formed": "O=C(O)C1[CH]CC=C1 + [H] (hydrogen atom)", "enthalpy_of_homolysis_kj_per_mol": 411}
{"bond": "C-H", "radicals_formed": "O=C(O)C1C=C[CH]C1 + [H] (hydrogen atom)", "enthalpy_of_homolysis_kj_per_mol": 354}
{"bond": "C-H", "radicals_formed": "O=C(O)[C]1C=CCC1 + [H] (hydrogen atom)", "enthalpy_of_homolysis_kj_per_mol": 328}
{"bond": "C-C", "radicals_formed": "O=[C]O + [CH]1C=CCC1", "enthalpy_of_homolysis_kj_per_mol": 322}

O=C(O)CC1=CCCC1

{"bond": "C-H", "radicals_formed": "O=C(O)CC1=[C]CCC1 + [H] (hydrogen atom)", "enthalpy_of_homolysis_kj_per_mol": 477}
{"bond": "O-H", "radicals_formed": "[O]C(=O)CC1=CCCC1 + [H] (hydrogen atom)", "enthalpy_of_homolysis_kj_per_mol": 457}
{"bond": "C-O", "radicals_formed": "O=[C]CC1=CCCC1 + [OH] (hydroxyl radical)", "enthalpy_of_homolysis_kj_per_mol": 456}
{"bond": "C-C", "radicals_formed": "[CH2]C(=O)O + [C]1=CCCC1", "enthalpy_of_homolysis_kj_per_mol": 423}
{"bond": "C-H", "radicals_formed": "O=C(O)CC1=CC[CH]C1 + [H] (hydrogen atom)", "enthalpy_of_homolysis_kj_per_mol": 405}
{"bond": "C-H", "radicals_formed": "O=C(O)CC1=CCC[CH]1 + [H] (hydrogen atom)", "enthalpy_of_homolysis_kj_per_mol": 360}
{"bond": "C-H", "radicals_formed": "O=C(O)CC1=C[CH]CC1 + [H] (hydrogen atom)", "enthalpy_of_homolysis_kj_per_mol": 353}
{"bond": "C-H", "radicals_formed": "O=C(O)[CH]C1=CCCC1 + [H] (hydrogen atom)", "enthalpy_of_homolysis_kj_per_mol": 340}
{"bond": "C-C", "radicals_formed": "O=[C]O + [CH2]C1=CCCC1", "enthalpy_of_homolysis_kj_per_mol": 326}

O=CC1=CCCC1

{"bond": "C-H", "radicals_formed": "O=CC1=[C]CCC1 + [H] (hydrogen atom)", "enthalpy_of_homolysis_kj_per_mol": 478}
{"bond": "C-C", "radicals_formed": "[CH]=O (formyl radical) + [C]1=CCCC1", "enthalpy_of_homolysis_kj_per_mol": 426}
{"bond": "C-H", "radicals_formed": "O=CC1=CC[CH]C1 + [H] (hydrogen atom)", "enthalpy_of_homolysis_kj_per_mol": 405}
{"bond": "C-H", "radicals_formed": "O=[C]C1=CCCC1 + [H] (hydrogen atom)", "enthalpy_of_homolysis_kj_per_mol": 379}
{"bond": "C-H", "radicals_formed": "O=CC1=CCC[CH]1 + [H] (hydrogen atom)", "enthalpy_of_homolysis_kj_per_mol": 365}
{"bond": "C-H", "radicals_formed": "O=CC1=C[CH]CC1 + [H] (hydrogen atom)", "enthalpy_of_homolysis_kj_per_mol": 334}

O=CC1CCC=C1CF

{"bond": "C-H", "radicals_formed": "O=CC1CC[C]=C1CF + [H] (hydrogen atom)", "enthalpy_of_homolysis_kj_per_mol": 479}
{"bond": "C-C", "radicals_formed": "O=CC1[C]=CCC1 + [CH2]F", "enthalpy_of_homolysis_kj_per_mol": 448}
{"bond": "C-H", "radicals_formed": "O=CC1[CH]CC=C1CF + [H] (hydrogen atom)", "enthalpy_of_homolysis_kj_per_mol": 407}
{"bond": "C-F", "radicals_formed": "[CH2]C1=CCCC1C=O + [F] (fluorine atom)", "enthalpy_of_homolysis_kj_per_mol": 405}
{"bond": "C-H", "radicals_formed": "O=[C]C1CCC=C1CF + [H] (hydrogen atom)", "enthalpy_of_homolysis_kj_per_mol": 371}
{"bond": "C-H", "radicals_formed": "O=CC1CCC=C1[CH]F + [H] (hydrogen atom)", "enthalpy_of_homolysis_kj_per_mol": 357}
{"bond": "C-H", "radicals_formed": "O=CC1C[CH]C=C1CF + [H] (hydrogen atom)", "enthalpy_of_homolysis_kj_per_mol": 354}
{"bond": "C-H", "radicals_formed": "O=C[C]1CCC=C1CF + [H] (hydrogen atom)", "enthalpy_of_homolysis_kj_per_mol": 320}
{"bond": "C-C", "radicals_formed": "[CH]=O (formyl radical) + FCC1=CCC[CH]1", "enthalpy_of_homolysis_kj_per_mol": 290}

O=[N+]([O-])C1=CCCC1

{"bond": "C-H", "radicals_formed": "O=[N+]([O-])C1=[C]CCC1 + [H] (hydrogen atom)", "enthalpy_of_homolysis_kj_per_mol": 488}
{"bond": "C-H", "radicals_formed": "O=[N+]([O-])C1=CC[CH]C1 + [H] (hydrogen atom)", "enthalpy_of_homolysis_kj_per_mol": 406}
{"bond": "C-H", "radicals_formed": "O=[N+]([O-])C1=CCC[CH]1 + [H] (hydrogen atom)", "enthalpy_of_homolysis_kj_per_mol": 362}
{"bond": "C-H", "radicals_formed": "O=[N+]([O-])C1=C[CH]CC1 + [H] (hydrogen atom)", "enthalpy_of_homolysis_kj_per_mol": 338}
{"bond": "C-N", "radicals_formed": "O=[N+][O-] + [C]1=CCCC1", "enthalpy_of_homolysis_kj_per_mol": 317}

O=[N+]([O-])C1C=CCC1

{"bond": "C-H", "radicals_formed": "O=[N+]([O-])C1[C]=CCC1 + [H] (hydrogen atom)", "enthalpy_of_homolysis_kj_per_mol": 486}
{"bond": "C-H", "radicals_formed": "O=[N+]([O-])C1C=[C]CC1 + [H] (hydrogen atom)", "enthalpy_of_homolysis_kj_per_mol": 478}
{"bond": "C-H", "radicals_formed": "O=[N+]([O-])C1[CH]CC=C1 + [H] (hydrogen atom)", "enthalpy_of_homolysis_kj_per_mol": 412}
{"bond": "C-H", "radicals_formed": "O=[N+]([O-])C1C=C[CH]C1 + [H] (hydrogen atom)", "enthalpy_of_homolysis_kj_per_mol": 358}
{"bond": "C-H", "radicals_formed": "O=[N+]([O-])[C]1C=CCC1 + [H] (hydrogen atom)", "enthalpy_of_homolysis_kj_per_mol": 345}
{"bond": "C-N", "radicals_formed": "O=[N+][O-] + [CH]1C=CCC1", "enthalpy_of_homolysis_kj_per_mol": 200}